## Bond dissociation enthalpy by substituent, computed (gas phase, 298.15 K, machine-learned potential, ±0.6 kcal/mol)

substituent: molecule; product; bond dissociation enthalpy (kcal/mol)
isopropyl: CC(C)COC(=O)c1cccc(F)c1; CC(C)COC(=O)c1cc[c]c(F)c1 + [H]; 115.3
carboxy: O=C(O)COC(=O)c1cccc(F)c1; O=C(O)COC(=O)c1cc[c]c(F)c1 + [H]; 115.4
cyclopropyl: O=C(OCC1CC1)c1cccc(F)c1; O=C(OCC1CC1)c1cc[c]c(F)c1 + [H]; 115.3
chloro: O=C(OCCl)c1cccc(F)c1; O=C(OCCl)c1cc[c]c(F)c1 + [H]; 115.5
mercapto: O=C(OCS)c1cccc(F)c1; O=C(OCS)c1cc[c]c(F)c1 + [H]; 115.4
methylthio: CSCOC(=O)c1cccc(F)c1; CSCOC(=O)c1cc[c]c(F)c1 + [H]; 115.4
methoxy: COCOC(=O)c1cccc(F)c1; COCOC(=O)c1cc[c]c(F)c1 + [H]; 115.4
phenyl: O=C(OCc1ccccc1)c1cccc(F)c1; O=C(OCc1ccccc1)c1cc[c]c(F)c1 + [H]; 115.3